Dissociation curves, computed (gas phase, molecules kept rigid in the shapes that they have in contact, zero with the same shapes far apart, from a machine-learned potential, ±0.1 kcal/mol)

**Cl and C#C, Cl···C**

distance (Å)	energy (kcal/mol)
3.30	-1.1
3.50	-2.5
3.70	-2.9
3.90	-2.7
4.10	-2.4
4.40	-1.8
4.70	-1.3
5.20	-0.8
5.70	-0.5
6.70	-0.2
7.70	-0.1
9.70	0.0

**O=C=NC[SiH3] and FC(F)F, N···C**

distance (Å)	energy (kcal/mol)
2.92	-1.0
3.12	-2.7
3.32	-3.0
3.52	-2.8
3.72	-2.5
4.02	-1.9
4.32	-1.4
4.82	-0.9
5.32	-0.5
6.32	-0.3
7.32	-0.1
9.32	-0.1

**CCO and S=C=S, H···S**

distance (Å)	energy (kcal/mol)
2.37	-1.0
2.57	-2.1
2.77	-2.4
2.97	-2.2
3.17	-2.0
3.47	-1.5
3.77	-1.1
4.27	-0.7
4.77	-0.4
5.77	-0.2
6.77	-0.1
8.77	0.0